# Calculated bond strengths (isolated molecules, 298.15 K, ±0.5 kcal/mol)

## FCC1C=CC([SiH3])C=C1

bond  radicals formed                                bond dissociation enthalpy (kcal/mol)
C-F   fluorine atom ([F]) + [CH2]C1C=CC([SiH3])C=C1  113.6
C-C   [CH2]F + [SiH3]C1C=C[CH]C=C1                   66.2
C-Si  FCC1C=C[CH]C=C1 + [SiH3]                       62.1
C-H   F[CH]C1C=CC([SiH3])C=C1 + hydrogen atom ([H])  100.0
C-H   FC[C]1C=CC([SiH3])C=C1 + hydrogen atom ([H])   74.4
C-H   FCC1[C]=CC([SiH3])C=C1 + hydrogen atom ([H])   110.3
C-H   FCC1C=[C]C([SiH3])C=C1 + hydrogen atom ([H])   110.0
C-H   FCC1C=C[C]([SiH3])C=C1 + hydrogen atom ([H])   75.9
Si-H  FCC1C=CC([SiH2])C=C1 + hydrogen atom ([H])     92.0

## FCC1C=CC(c2ccncc2)C=C1

bond  radicals formed                                  bond dissociation enthalpy (kcal/mol)
C-F   fluorine atom ([F]) + [CH2]C1C=CC(c2ccncc2)C=C1  113.7
C-C   [CH2]F + [CH]1C=CC(c2ccncc2)C=C1                 67.6
C-C   FCC1C=C[CH]C=C1 + [c]1ccncc1                     78.3
C-H   F[CH]C1C=CC(c2ccncc2)C=C1 + hydrogen atom ([H])  100.3
C-H   FC[C]1C=CC(c2ccncc2)C=C1 + hydrogen atom ([H])   76.0
C-H   FCC1[C]=CC(c2ccncc2)C=C1 + hydrogen atom ([H])   110.1
C-H   FCC1C=[C]C(c2ccncc2)C=C1 + hydrogen atom ([H])   110.6
C-H   FCC1C=C[C](c2ccncc2)C=C1 + hydrogen atom ([H])   70.6
C-H   FCC1C=CC(c2[c]cncc2)C=C1 + hydrogen atom ([H])   113.0
C-H   FCC1C=CC(c2c[c]ncc2)C=C1 + hydrogen atom ([H])   107.0

## Fc1ccc(C2C=CCC=C2)cc1

bond  radicals formed                                 bond dissociation enthalpy (kcal/mol)
C-F   fluorine atom ([F]) + [c]1ccc(C2C=CCC=C2)cc1    126.6
C-C   Fc1cc[c]cc1 + [CH]1C=CCC=C1                     79.1
C-H   Fc1[c]cc(C2C=CCC=C2)cc1 + hydrogen atom ([H])   114.8
C-H   Fc1c[c]c(C2C=CCC=C2)cc1 + hydrogen atom ([H])   112.9
C-H   Fc1ccc([C]2C=CCC=C2)cc1 + hydrogen atom ([H])   70.5
C-H   Fc1ccc(C2[C]=CCC=C2)cc1 + hydrogen atom ([H])   110.4
C-H   Fc1ccc(C2C=[C]CC=C2)cc1 + hydrogen atom ([H])   109.7
C-H   Fc1ccc(C2C=C[CH]C=C2)cc1 + hydrogen atom ([H])  76.0

## N#CC1C=CCC=C1

bond  radicals formed                         bond dissociation enthalpy (kcal/mol)
C-C   [C]#N + [CH]1C=CCC=C1                   93.9
C-H   N#C[C]1C=CCC=C1 + hydrogen atom ([H])   69.3
C-H   N#CC1[C]=CCC=C1 + hydrogen atom ([H])   111.7
C-H   N#CC1C=[C]CC=C1 + hydrogen atom ([H])   110.3
C-H   N#CC1C=C[CH]C=C1 + hydrogen atom ([H])  76.9